Proton affinities (calculated, gas phase, 298.15 K, ±0.02 eV)

C=CCCC(C=O)=NC

ion formed: atom | proton affinity (eV)
C=CCCC(C=O)=[NH+]C: N | 9.571
C=CCCC(C=[OH+])=NC: O | 8.683

CC#CCC(=NC)N(C)C

CC#CCC(=[NH+]C)N(C)C: N | 10.633